Computed conformers (gas phase, atoms numbered as in the SMILES, hydrogens last, machine-learned potential, ±0.1 kcal/mol)

CC(=O)N[C@H](C)O[C@@H]1NC[C@@H]1NN:

conformer: shape | ΔE (kcal/mol)
1: C1-C2-N4-C5 -171°; C2-N4-C5-C6 -133°; N4-C5-O7-C8 -56°; C5-O7-C8-N9 -159°; C10-C11-N12-N13 -164° | 0.00
2: C1-C2-N4-C5 -175°; C2-N4-C5-C6 -91°; N4-C5-O7-C8 -66°; C5-O7-C8-N9 -169°; C10-C11-N12-N13 67° | 1.40
3: C1-C2-N4-C5 -175°; C2-N4-C5-C6 -87°; N4-C5-O7-C8 -62°; C5-O7-C8-N9 -151°; C10-C11-N12-N13 71° | 1.67
4: C1-C2-N4-C5 -174°; C2-N4-C5-C6 -172°; N4-C5-O7-C8 -125°; C5-O7-C8-N9 -78°; C10-C11-N12-N13 -169° | 2.84
5: C1-C2-N4-C5 10°; C2-N4-C5-C6 -95°; N4-C5-O7-C8 -78°; C5-O7-C8-N9 -163°; C10-C11-N12-N13 161°; hydrogen bond N13-H···O3 2.12 Å | 5.61

O=C(Nc1cccc(OC(F)(F)F)n1)Oc1ncncn1:

1: O1-C2-N3-C4 -3°; C2-N3-C4-C5 3°; C7-C8-O9-C10 179°; C8-O9-C10-F11 62°; O1-C2-O15-C16 -23° | 0.00
2: O1-C2-N3-C4 0°; C2-N3-C4-C5 0°; C7-C8-O9-C10 180°; C8-O9-C10-F11 -180°; O1-C2-O15-C16 -180°; hydrogen bond N3-H···N21 1.85 Å | 1.56
3: O1-C2-N3-C4 -1°; C2-N3-C4-C5 0°; C7-C8-O9-C10 3°; C8-O9-C10-F11 -62°; O1-C2-O15-C16 -2° | 1.72
4: O1-C2-N3-C4 0°; C2-N3-C4-C5 0°; C7-C8-O9-C10 3°; C8-O9-C10-F11 179°; O1-C2-O15-C16 180°; hydrogen bond N3-H···N17 1.85 Å | 3.18
5: O1-C2-N3-C4 180°; C2-N3-C4-C5 0°; C7-C8-O9-C10 180°; C8-O9-C10-F11 -61°; O1-C2-O15-C16 0° | 3.62

FC(F)(F)c1ccc([C@H]2CCC=C[C@H]2Cl)cc1:

1: F1-C2-C5-C6 -152°; C7-C8-C9-C10 151° | 0.00
2: F1-C2-C5-C6 -30°; C7-C8-C9-C10 -88° | 1.89
3: F1-C2-C5-C6 30°; C7-C8-C9-C10 -135° | 2.43

FC(F)(F)c1ccc([C@H]2CCC=C[C@@H]2Cl)cc1:

1: F1-C2-C5-C6 -33°; C7-C8-C9-C10 -57° | 0.00
2: F1-C2-C5-C6 -46°; C7-C8-C9-C10 80° | 0.52
3: F1-C2-C5-C6 -150°; C7-C8-C9-C10 -95° | 0.54

C#CC[C@H](C=C)S/C=C/CC:

1: C2-C3-C4-C5 -64°; C3-C4-C5-C6 128°; C3-C4-S7-C8 -174°; C4-S7-C8-C9 139°; C8-C9-C10-C11 123° | 0.00
2: C2-C3-C4-C5 -66°; C3-C4-C5-C6 -10°; C3-C4-S7-C8 65°; C4-S7-C8-C9 -136°; C8-C9-C10-C11 -122° | 0.10
3: C2-C3-C4-C5 -65°; C3-C4-C5-C6 126°; C3-C4-S7-C8 -176°; C4-S7-C8-C9 -146°; C8-C9-C10-C11 -3° | 0.47
4: C2-C3-C4-C5 59°; C3-C4-C5-C6 126°; C3-C4-S7-C8 -170°; C4-S7-C8-C9 140°; C8-C9-C10-C11 2° | 0.54
5: C2-C3-C4-C5 -174°; C3-C4-C5-C6 128°; C3-C4-S7-C8 -176°; C4-S7-C8-C9 138°; C8-C9-C10-C11 -116° | 0.69

C#CC[C@H](C=C)S/C=C\CC:

1: C2-C3-C4-C5 -174°; C3-C4-C5-C6 -11°; C3-C4-S7-C8 62°; C4-S7-C8-C9 -131°; C8-C9-C10-C11 127° | 0.00
2: C2-C3-C4-C5 -65°; C3-C4-C5-C6 -9°; C3-C4-S7-C8 66°; C4-S7-C8-C9 -149°; C8-C9-C10-C11 -98° | 0.03
3: C2-C3-C4-C5 -172°; C3-C4-C5-C6 -10°; C3-C4-S7-C8 65°; C4-S7-C8-C9 -140°; C8-C9-C10-C11 -93° | 0.21
4: C2-C3-C4-C5 59°; C3-C4-C5-C6 123°; C3-C4-S7-C8 -168°; C4-S7-C8-C9 -179°; C8-C9-C10-C11 -113° | 0.58
5: C2-C3-C4-C5 -175°; C3-C4-C5-C6 122°; C3-C4-S7-C8 -178°; C4-S7-C8-C9 -158°; C8-C9-C10-C11 129° | 0.69